# Geometry and vibrations of CN(C)c1nc(C(F)(F)F)co1, C6H7F3N2O (computed, isolated molecules, Å, at the energy minimum)

Vibrational wavenumbers, cm⁻¹: 42, 65, 109, 121, 151, 169, 197, 250, 302, 308, 408, 416, 424, 531, 551, 594, 655, 686, 757, 763, 769, 929, 977, 1016, 1092, 1121, 1135, 1144, 1181, 1197, 1206, 1230, 1280, 1315, 1410, 1438, 1454, 1475, 1497, 1507, 1511, 1525, 1654, 1690, 3009, 3016, 3111, 3113, 3166, 3169, 3317
Zero-point energy: 86.0 kcal/mol
Entropy at 298.15 K (vibrations below 60 cm^-1 counted as 60): 442.6 J/(mol K)
Rotational constants (GHz): 2.236, 0.510, 0.452

19
C6H7F3N2O
C 0.3694 2.5677 -1.9883
O 1.3448 0.2077 0.6059
F 0.3437 2.0924 -3.2356
H -2.3853 -1.2205 0.8246
C 0.5675 1.4902 -0.9861
N -0.2907 -1.4331 0.6089
H -0.0968 -2.8849 2.0693
H 1.1935 -1.6801 2.0590
C -1.6509 -1.7804 0.2382
F -0.7761 3.2244 -1.7948
F 1.3655 3.4601 -1.9170
H -1.7920 -2.8444 0.4108
C 0.1254 -1.8284 1.9425
H -0.3998 -1.2628 2.7186
C 0.1686 -0.2579 0.1140
H -1.8043 -1.5574 -0.8121
H 2.4826 1.8951 0.0967
C 1.5908 1.3445 -0.1270
N -0.3560 0.4679 -0.8278